Vibrations (computed, isolated molecules, harmonic)

CN(C)CC=C=CCN, C7H14N2

Harmonic vibrations (cm^-1): 48, 57, 79, 128, 176, 200, 258, 266, 284, 323, 378, 385, 388, 466, 553, 664, 711, 851, 867, 888, 916, 926, 982, 1048, 1068, 1081, 1120, 1127, 1160, 1181, 1185, 1214, 1269, 1307, 1313, 1364, 1392, 1394, 1440, 1459, 1472, 1489, 1493, 1494, 1505, 1507, 1518, 1669, 2025, 2927, 2935, 2942, 3040, 3055, 3076, 3077, 3083, 3125, 3132, 3137, 3147, 3494, 3574
Zero-point energy: 537.3 kJ/mol
Entropy at 298.15 K (vibrations below 60 cm^-1 counted as 60): 431.7 J/(mol K)
Rotational constants (GHz): 3.224, 0.745, 0.644

FC(F)(F)OCBc1ccc(C(F)(F)F)cc1, C9H7BF6O

Harmonic vibrations (cm^-1): 3, 22, 34, 55, 64, 122, 138, 152, 181, 237, 240, 314, 362, 403, 407, 436, 437, 501, 522, 575, 586, 602, 610, 638, 647, 656, 714, 748, 748, 803, 851, 869, 876, 935, 946, 996, 1011, 1038, 1087, 1106, 1116, 1141, 1184, 1193, 1212, 1216, 1257, 1276, 1292, 1318, 1342, 1347, 1358, 1387, 1430, 1460, 1550, 1606, 1662, 2606, 3017, 3058, 3188, 3201, 3218, 3233
Zero-point energy: 410.0 kJ/mol
Entropy at 298.15 K (vibrations below 60 cm^-1 counted as 60): 526.7 J/(mol K)
Rotational constants (GHz): 1.151, 0.158, 0.146

NC(=O)NS(=O)(=O)[C@@H](B(O)O)c1nnc(C(=O)O)o1, C5H7BN4O8S

Harmonic vibrations (cm^-1): 24, 31, 52, 64, 72, 85, 96, 121, 154, 170, 198, 208, 261, 289, 294, 336, 339, 351, 363, 380, 446, 461, 477, 516, 530, 534, 568, 598, 624, 647, 655, 663, 691, 740, 745, 764, 790, 808, 850, 883, 908, 999, 1005, 1017, 1090, 1092, 1114, 1137, 1150, 1189, 1196, 1235, 1293, 1313, 1329, 1359, 1413, 1454, 1477, 1516, 1587, 1594, 1637, 1799, 1857, 3027, 3596, 3607, 3719, 3720, 3734, 3793
Zero-point energy: 447.6 kJ/mol
Entropy at 298.15 K (vibrations below 60 cm^-1 counted as 60): 576.6 J/(mol K)
Rotational constants (GHz): 0.472, 0.291, 0.207